Bonds broken and formed, computed (isolated molecules, 298.15 K, bond dissociation enthalpies in kJ/mol, from a machine-learned potential, ±2 kJ/mol):

CCOC(=O)C(O)Cl + CCl (chloromethane) → CO (methanol) + CCOC(=O)C(Cl)Cl
Broken: O-C in CCOC(=O)C(O)Cl 381.9, C-Cl in CCl (chloromethane) 349.7
Formed: O-C in CO (methanol) 384.1, C-Cl in CCOC(=O)C(Cl)Cl 293.9
ΔH = 731.6 - 678.0 = 53.6 kJ/mol

CCOC(=O)C(O)NC(C)=O + O (water) → CC(=O)NC(O)C(=O)OCO + C (methane)
Broken: C-C in CCOC(=O)C(O)NC(C)=O 381.5, O-H in O (water) 496.4
Formed: C-O in CC(=O)NC(O)C(=O)OCO 419.6, C-H in C (methane) 438.0
ΔH = 877.9 - 857.6 = 20.3 kJ/mol